**Computed conformers of CC(=O)Nc1cc(C)cc(C(C)C)c1 (isolated molecules, atoms numbered as in the SMILES, hydrogens last, machine-learned potential, ±0.1 kcal/mol)**

conformer: shape | energy above the lowest (kcal/mol)
1: C1-C2-N4-C5 -176°; C2-N4-C5-C6 177°; C9-C10-C11-C12 118° | 0.00
2: C1-C2-N4-C5 -180°; C2-N4-C5-C6 1°; C9-C10-C11-C12 61° | 0.21
3: C1-C2-N4-C5 -178°; C2-N4-C5-C6 178°; C9-C10-C11-C12 -62° | 0.30
4: C1-C2-N4-C5 -177°; C2-N4-C5-C6 -3°; C9-C10-C11-C12 117° | 0.32
5: C1-C2-N4-C5 178°; C2-N4-C5-C6 3°; C9-C10-C11-C12 132° | 0.35